## Calculated enthalpies of isomers of C11H12F3NO (gas phase, 298.15 K, ±1.1 kJ/mol)

isomer: ΔH relative to the lowest isomer listed (kJ/mol)
- NCC/C(O)=C/c1ccc(C(F)(F)F)cc1: 0
- NCC/C(O)=C\c1ccc(C(F)(F)F)cc1: 12